# Computed bond dissociation enthalpy by substituent (gas phase, 298.15 K, ±0.4 kcal/mol)

substituent	molecule	product	bond dissociation enthalpy (kcal/mol)
amino	NCC(=O)CCl	NCC(=O)[CH]Cl + [H]	89.6
ethyl	CCCC(=O)CCl	CCCC(=O)[CH]Cl + [H]	89.5
chloro	O=C(CCl)CCl	O=C([CH]Cl)CCl + [H]	90.0
carbamoyl	NC(=O)CC(=O)CCl	NC(=O)CC(=O)[CH]Cl + [H]	88.8
bromo	O=C(CCl)CBr	O=C([CH]Cl)CBr + [H]	89.7